A relaxed molecule: computed positions (Å); atoms in the order of the SMILES, hydrogens last

{"atoms": ["C", "C", "O", "O", "C", "C", "O", "C", "N", "C", "C", "H", "H", "H", "H", "H", "H", "H", "H", "H", "H", "H", "H", "H"],
 "positions": [[-1.667, -0.651, -4.69], [-0.696, -0.338, -3.593], [0.454, -0.02, -3.738], [-1.296, -0.462, -2.386], [-0.507, -0.2, -1.272], [-1.097, -0.307, -0.08], [-0.521, -0.1, 1.124], [0.87, 0.277, 1.091], [1.37, 0.475, 2.397], [1.375, -0.735, 3.203], [0.743, 1.586, 3.092], [-1.168, -0.554, -5.647], [-2.048, -1.662, -4.565], [-2.512, 0.031, -4.636], [0.514, 0.067, -1.478], [-2.139, -0.584, -0.001], [0.957, 1.201, 0.515], [1.426, -0.523, 0.597], [1.87, -1.533, 2.652], [0.367, -1.069, 3.47], [1.935, -0.551, 4.118], [1.296, 1.79, 4.008], [-0.303, 1.388, 3.353], [0.781, 2.474, 2.463]]}

Bonds of each atom but hydrogen, with their lengths:
C1: C2 1.498, H12 1.084, H13 1.088, H14 1.087
C2: C1 1.498, O3 1.202, O4 1.354
O3: C2 1.202
O4: C2 1.354, C5 1.390
C5: O4 1.390, C6 1.334, H15 1.075
C6: C5 1.334, O7 1.351, H16 1.081
O7: C6 1.351, C8 1.442
C8: O7 1.442, N9 1.412, H17 1.092, H18 1.092
N9: C8 1.412, C10 1.454, C11 1.453
C10: N9 1.454, H19 1.089, H20 1.095, H21 1.088
C11: N9 1.453, H22 1.089, H23 1.096, H24 1.089

Double bonds: C2=O3, C5=C6

SMILES: CC(=O)O/C=C/OCN(C)C